Calculated tautomers (isolated molecules, 298.15 K, ±2 kJ/mol)

tautomer A: tautomer B, ΔH (A to B) (kJ/mol), ΔG (A to B) (kJ/mol)
CC(O)=CC1C=CC=C(O)C1: CC(=O)CC1CC=CC(=O)C1, -89, -93
CC(=O)CC1C=CC=C(O)C1: CC(=O)CC1CC=CC(=O)C1, -44, -45
CC(O)=CC1CC=CC(=O)C1: CC(=O)CC1CC=CC(=O)C1, -46, -48
CC(O)=CC1C=CCC(=O)C1: CC(=O)CC1CC=CC(=O)C1, -58, -60